Deprotonation enthalpies (computed, isolated molecules, 298.15 K, ±0.5 kcal/mol)

COc1c(C(C)=O)cccc1C1CC1:

ion formed: atom; deprotonation enthalpy (kcal/mol)
[CH2-]C(=O)c1cccc(C2CC2)c1OC: C; 361.7

C=Cc1nccnc1CC1Cc2cc(SC)nc(SCCN)c2C1:

C=Cc1nccnc1CC1Cc2cc(SC)nc(SCC[NH-])c2C1: N; 385.0

C=CCC(C#N)c1ccccc1:

C=CC[C-](C#N)c1ccccc1: C; 350.5

CC(=O)CC(O)(C#N)CCl:

CC(=O)[CH-]C(O)(C#N)CCl: C; 338.2
[CH2-]C(=O)CC(O)(C#N)CCl: C; 339.2
CC(=O)CC([O-])(C#N)CCl: O; 340.5

CC(=O)Oc1ncccc1N:

CC(=O)Oc1ncccc1[NH-]: N; 353.9
[CH2-]C(=O)Oc1ncccc1N: C; 359.2

C=Cc1cnccc1NC(C)=O:

C=Cc1cnccc1[N-]C(C)=O: N; 339.2
C=Cc1cnccc1NC([CH2-])=O: C; 359.3

NC(=O)CSCCl:

[NH-]C(=O)CSCCl: N; 349.0
NC(=O)[CH-]SCCl: C; 354.1

CC(=O)c1ccc(Cl)nc1:

[CH2-]C(=O)c1ccc(Cl)nc1: C; 353.4

CSc1ccnc(C(=O)O)n1:

CSc1ccnc(C(=O)[O-])n1: O; 339.7